**Electron affinities of radicals, calculated (gas phase, 298.15 K, ±1.6 kJ/mol)**

radical: anion, electron affinity (kJ/mol)
FC([S])Cl: FC([S-])Cl, 298